Conformers of CC#C[C@H]1C(=O)OC[C@H]1CN (computed, gas phase, atoms numbered as in the SMILES, hydrogens last, machine-learned potential, ±0.4 kJ/mol)

conformer	shape	ΔE (kJ/mol)
1	C8-C9-C10-N11 178°; C9-C10-N11-H21 169°	0.0
2	C8-C9-C10-N11 60°; C9-C10-N11-H21 65°	0.4
3	C8-C9-C10-N11 -66°; C9-C10-N11-H21 -75°	0.4
4	C8-C9-C10-N11 -60°; C9-C10-N11-H21 171°	1.1
5	C8-C9-C10-N11 176°; C9-C10-N11-H21 -64°	1.8